Relaxed molecules, calculated positions (Å). Atoms in no particular order

atom x y z
H1 0.387 3.012 0.069
H2 -0.453 0.794 -1.869
H3 -0.408 2.905 -2.909
H4 1.836 3.499 -2.437
H5 0.292 0.777 1.150
O6 1.149 4.158 -2.321
C7 -0.327 -3.201 1.186
C8 -0.067 -4.845 3.221
C9 -0.100 -1.874 1.261
H10 -0.793 4.252 -1.835
H11 0.203 -1.443 2.207
C12 0.072 2.558 -0.865
C13 -0.012 0.341 0.204
C14 -0.063 3.470 -2.038
C15 -0.185 -4.080 2.293
C16 -0.149 1.236 -0.925
H17 0.039 -5.510 4.042
H18 -0.548 -1.423 -0.811
H19 -0.632 -3.641 0.243
C20 -0.241 -0.986 0.134

Bonds of each atom but hydrogen, with their lengths:
O6: H4 0.959, C14 1.422
C7: C9 1.348, C15 1.421, H19 1.084
C8: C15 1.208, H17 1.062
C9: C7 1.348, H11 1.083, C20 1.442
C12: H1 1.085, C14 1.492, C16 1.342
C13: H5 1.085, C16 1.447, C20 1.348
C14: H3 1.094, O6 1.422, H10 1.089, C12 1.492
C15: C7 1.421, C8 1.208
C16: H2 1.086, C12 1.342, C13 1.447
C20: C9 1.442, C13 1.348, H18 1.085

Double bonds: C7=C9, C12=C16, C13=C20
Triple bond: C8#C15

SMILES: C#C/C=C/C=C/C=C/CO

Atoms in the order of the SMILES: C8, C15, C7, C9, C20, C13, C16, C12, C14, O6


atom x y z
C1 2.647 0.008 1.909
H2 -4.707 0.432 -2.431
H3 -1.046 1.444 1.238
C4 3.288 -0.225 -0.382
H5 -5.026 -0.985 -1.451
C6 -2.732 0.827 0.075
H7 -3.414 1.487 0.594
C8 1.311 0.030 1.537
H9 5.350 -1.128 1.816
C10 -0.483 -0.041 -0.204
H11 5.761 -0.011 0.518
C12 5.103 -0.164 1.371
N13 -6.203 1.459 0.117
C14 -0.958 -0.849 -1.242
C15 -2.294 -0.816 -1.615
H16 4.054 -0.312 -1.142
C17 -5.519 0.825 -0.564
C18 1.950 -0.202 -0.760
H19 -0.281 -1.524 -1.746
C20 -4.637 0.033 -1.418
H21 0.547 0.111 2.297
C22 -1.392 0.794 0.446
H23 -2.642 -1.458 -2.415
C24 0.939 -0.073 0.194
H25 5.319 0.604 2.112
C26 -3.194 0.024 -0.960
C27 3.659 -0.121 0.956
H28 1.690 -0.257 -1.808
H29 2.911 0.086 2.956

Bonds of each atom but hydrogen, with their lengths:
C1: C8 1.387, C27 1.396, H29 1.083
C4: H16 1.083, C18 1.391, C27 1.392
C6: H7 1.082, C22 1.391, C26 1.389
C8: C1 1.387, H21 1.081, C24 1.397
C10: C14 1.399, C22 1.395, C24 1.477
C12: H9 1.090, H11 1.088, H25 1.089, C27 1.503
N13: C17 1.155
C14: C10 1.399, C15 1.387, H19 1.081
C15: C14 1.387, H23 1.083, C26 1.394
C17: N13 1.155, C20 1.461
C18: C4 1.391, C24 1.396, H28 1.081
C20: H2 1.091, H5 1.090, C17 1.461, C26 1.514
C22: H3 1.081, C6 1.391, C10 1.395
C24: C8 1.397, C10 1.477, C18 1.396
C26: C6 1.389, C15 1.394, C20 1.514
C27: C1 1.396, C4 1.392, C12 1.503

Triple bond: N13#C17
Aromatic bonds: C1:C8, C1:C27, C4:C18, C4:C27, C6:C22, C6:C26, C8:C24, C10:C14, C10:C22, C14:C15, C15:C26, C18:C24

SMILES: Cc1ccc(-c2ccc(CC#N)cc2)cc1

Atoms in the order of the SMILES: C12, C27, C4, C18, C24, C10, C14, C15, C26, C20, C17, N13, C6, C22, C8, C1


atom x y z
S1 -1.739 0.006 0.626
O2 0.431 -2.002 2.005
C3 0.995 0.183 1.039
H4 -1.717 1.915 -1.306
C5 -0.957 1.369 -1.866
H6 0.822 0.555 2.049
O7 -1.447 0.248 -2.486
C8 -0.215 0.457 0.199
O9 0.110 1.061 -0.933
H10 1.258 -1.753 0.119
H11 -0.475 -1.767 1.777
H12 -0.475 1.991 -2.611
H13 1.845 0.702 0.601
C14 1.289 -1.319 1.124
H15 2.297 -1.451 1.515
H16 -2.020 -0.197 -1.850

Bonds of each atom but hydrogen, with their lengths:
S1: C8 1.646
O2: H11 0.963, C14 1.407
C3: H6 1.090, C8 1.498, H13 1.088, C14 1.533
C5: H4 1.091, O7 1.372, O9 1.450, H12 1.084
O7: C5 1.372, H16 0.965
C8: S1 1.646, C3 1.498, O9 1.324
O9: C5 1.450, C8 1.324
C14: O2 1.407, C3 1.533, H10 1.095, H15 1.089

Double bond: S1=C8

SMILES: OCCC(=S)OCO

Atoms in the order of the SMILES: O2, C14, C3, C8, S1, O9, C5, O7


atom x y z
H1 -0.995 1.612 -1.423
H2 -1.021 3.495 0.126
C3 0.892 1.656 -0.246
C4 -1.574 -2.254 -0.683
C5 -1.223 -0.947 -1.000
H6 1.208 3.277 1.275
C7 -1.074 0.029 -0.010
H8 1.270 2.305 -1.034
C9 0.627 2.382 1.069
C10 -0.636 1.406 -0.418
H11 -1.695 -3.009 -1.446
C12 -1.775 -2.578 0.646
H13 -1.811 -1.937 2.682
F14 -2.116 -3.839 0.965
C15 -0.844 2.541 0.618
H16 2.199 -2.057 -0.341
C17 1.952 -0.163 -1.253
O18 1.742 0.523 -0.112
H19 -1.053 -0.679 -2.033
C20 -1.290 -0.342 1.317
C21 -1.641 -1.645 1.656
H22 3.689 -1.136 -0.490
H23 -1.616 2.387 1.369
C24 2.763 -1.395 -0.996
O25 1.519 0.186 -2.321
H26 -1.188 0.385 2.110
H27 0.719 1.689 1.904
H28 2.971 -1.894 -1.937

Bonds of each atom but hydrogen, with their lengths:
C3: H8 1.089, C9 1.525, C10 1.558, O18 1.423
C4: C5 1.390, H11 1.080, C12 1.383
C5: C4 1.390, C7 1.398, H19 1.081
C7: C5 1.398, C10 1.501, C20 1.395
C9: C3 1.525, H6 1.087, C15 1.547, H27 1.089
C10: H1 1.087, C3 1.558, C7 1.501, C15 1.551
C12: C4 1.383, F14 1.345, C21 1.382
F14: C12 1.345
C15: H2 1.088, C9 1.547, C10 1.551, H23 1.088
C17: O18 1.348, C24 1.497, O25 1.204
O18: C3 1.423, C17 1.348
C20: C7 1.395, C21 1.391, H26 1.081
C21: C12 1.382, H13 1.080, C20 1.391
C24: H16 1.089, C17 1.497, H22 1.087, H28 1.085
O25: C17 1.204

Double bond: C17=O25
Aromatic bonds: C4:C5, C4:C12, C5:C7, C7:C20, C12:C21, C20:C21

SMILES: CC(=O)O[C@@H]1CC[C@@H]1c1ccc(F)cc1

Atoms in the order of the SMILES: C24, C17, O25, O18, C3, C9, C15, C10, C7, C5, C4, C12, F14, C21, C20